**Conformers, computed (isolated molecules, atoms numbered as in the SMILES, hydrogens last, ±0.004 eV)**

COc1cc(-c2ccccc2)[nH]n1

| conformer | shape | ΔE (eV) |
| --- | --- | --- |
| 1 | C1-O2-C3-C4 -180°; C4-C5-C6-C7 -150° | 0.000 |
| 2 | C1-O2-C3-C4 0°; C4-C5-C6-C7 -29° | 0.114 |

COc1cc(Br)n[nH]1

| conformer | shape | ΔE (eV) |
| --- | --- | --- |
| 1 | C1-O2-C3-C4 0° | 0.000 |
| 2 | C1-O2-C3-C4 180° | 0.134 |

COc1cc(C#N)[nH]n1

| conformer | shape | ΔE (eV) |
| --- | --- | --- |
| 1 | C1-O2-C3-C4 -180° | 0.000 |
| 2 | C1-O2-C3-C4 0° | 0.108 |

COc1cc(C(C)C)[nH]n1

| conformer | shape | ΔE (eV) |
| --- | --- | --- |
| 1 | C1-O2-C3-C4 -180°; C4-C5-C6-C7 -62° | 0.000 |
| 2 | C1-O2-C3-C4 180°; C4-C5-C6-C7 -118° | 0.010 |
| 3 | C1-O2-C3-C4 -179°; C4-C5-C6-C7 -90° | 0.011 |
| 4 | C1-O2-C3-C4 1°; C4-C5-C6-C7 -63° | 0.115 |
| 5 | C1-O2-C3-C4 -1°; C4-C5-C6-C7 -118° | 0.129 |

COc1cc(C2CC2)n[nH]1

| conformer | shape | ΔE (eV) |
| --- | --- | --- |
| 1 | C1-O2-C3-C4 0°; C4-C5-C6-C7 -136° | 0.000 |
| 2 | C1-O2-C3-C4 0°; C4-C5-C6-C7 35° | 0.006 |
| 3 | C1-O2-C3-C4 179°; C4-C5-C6-C7 -144° | 0.130 |

COc1cc(N(C)C)n[nH]1

| conformer | shape | ΔE (eV) |
| --- | --- | --- |
| 1 | C1-O2-C3-C4 0°; C4-C5-N6-C7 -166° | 0.000 |
| 2 | C1-O2-C3-C4 179°; C4-C5-N6-C7 -166° | 0.123 |